Calculated bond lengths and angles (isolated molecules, atoms numbered as in the SMILES, hydrogens last)

C#CCC[C@H](C)Oc1cncc2ccccc12:

bond	length (Å)
C1#C2	1.206
C2-C3	1.462
C3-C4	1.530
C4-C5	1.516
C5-C6	1.516
C5-O7	1.434
O7-C8	1.356
C8:C9	1.375
C9:N10	1.362
N10:C11	1.308
C11:C12	1.419
C12:C13	1.414
C13:C14	1.372
C14:C15	1.412
C15:C16	1.373
C16:C17	1.414
C17:C8	1.424
C17:C12	1.410

angle	value (degrees)
C1-C2-C3	178.1
C2-C3-C4	112.4
C3-C4-C5	113.1
C4-C5-C6	112.0
C4-C5-O7	105.7
C6-C5-O7	110.5
C5-O7-C8	118.8
O7-C8-C9	125.8
O7-C8-C17	115.1
C9-C8-C17	119.1
C8-C9-N10	123.3
C9-N10-C11	118.3
N10-C11-C12	123.7
C11-C12-C13	122.3

C=C[C@H](OC(=O)C[S@@](C)=O)C(F)F:

bond	length (Å)
C1=C2	1.329
C2-C3	1.494
C3-O4	1.430
O4-C5	1.341
C5=O6	1.203
C5-C7	1.500
C7-S8	1.837
S8-C9	1.793
S8=O10	1.482
C3-C11	1.521
C11-F12	1.360
C11-F13	1.352

angle	value (degrees)
C1-C2-C3	124.5
C2-C3-O4	111.6
C2-C3-C11	112.9
O4-C3-C11	105.3
C3-O4-C5	116.9
O4-C5-O6	125.4
O4-C5-C7	110.0
O6-C5-C7	124.5
C5-C7-S8	107.2
C7-S8-C9	97.1
C7-S8-O10	106.5
C9-S8-O10	106.5
C3-C11-F12	108.2
C3-C11-F13	110.7